**Enthalpies of homolysis (calculated, gas phase, 298.15 K, some bonds left out, ±2 kJ/mol)**

O=C(O)CNCCc1ccccc1

bond	radicals formed	enthalpy of homolysis (kJ/mol)
C-C	[CH2]NCC(=O)O + benzyl radical ([CH2]c1ccccc1)	296
C-H	O=C(O)[CH]NCCc1ccccc1 + hydrogen atom ([H])	328
C-N	[CH2]C(=O)O + [NH]CCc1ccccc1	331
C-N	[NH]CC(=O)O + [CH2]Cc1ccccc1	351
C-C	O=[C]O + [CH2]NCCc1ccccc1	352
C-H	O=C(O)CNC[CH]c1ccccc1 + hydrogen atom ([H])	374
C-H	O=C(O)CN[CH]Cc1ccccc1 + hydrogen atom ([H])	389
N-H	O=C(O)C[N]CCc1ccccc1 + hydrogen atom ([H])	398
C-C	[CH2]CNCC(=O)O + phenyl radical ([c]1ccccc1)	431
C-O	O=[C]CNCCc1ccccc1 + hydroxyl radical ([OH])	455
C-H	O=C(O)CNCCc1c[c]ccc1 + hydrogen atom ([H])	468
C-H	O=C(O)CNCCc1[c]cccc1 + hydrogen atom ([H])	469
C-H	O=C(O)CNCCc1cc[c]cc1 + hydrogen atom ([H])	469

O=C(O)CNCS

bond	radicals formed	enthalpy of homolysis (kJ/mol)
C-S	[CH2]NCC(=O)O + sulfanyl radical ([SH])	288
C-N	[NH]CC(=O)O + [CH2]S	328
C-N	[CH2]C(=O)O + [NH]CS	333
C-H	O=C(O)[CH]NCS + hydrogen atom ([H])	338
C-C	O=[C]O + [CH2]NCS	355
S-H	O=C(O)CNC[S] + hydrogen atom ([H])	365
C-H	O=C(O)CN[CH]S + hydrogen atom ([H])	382
N-H	O=C(O)C[N]CS + hydrogen atom ([H])	405
C-O	O=[C]CNCS + hydroxyl radical ([OH])	459

O=CCNCC(F)(F)F

bond	radicals formed	enthalpy of homolysis (kJ/mol)
C-H	O=C[CH]NCC(F)(F)F + hydrogen atom ([H])	314
C-C	formyl radical ([CH]=O) + [CH2]NCC(F)(F)F	318
C-N	[CH2]C=O + [NH]CC(F)(F)F	321
C-N	[NH]CC=O + [CH2]C(F)(F)F	353
C-H	O=[C]CNCC(F)(F)F + hydrogen atom ([H])	372
C-H	O=CCN[CH]C(F)(F)F + hydrogen atom ([H])	383
C-C	[CH2]NCC=O + F[C](F)F	384
N-H	O=CC[N]CC(F)(F)F + hydrogen atom ([H])	406
C-F	O=CCNC[C](F)F + fluorine atom ([F])	533

O=CCNCC1CC1

bond	radicals formed	enthalpy of homolysis (kJ/mol)
C-H	O=C[CH]NCC1CC1 + hydrogen atom ([H])	308
C-C	formyl radical ([CH]=O) + [CH2]NCC1CC1	318
C-N	[CH2]C=O + [NH]CC1CC1	318
C-N	[NH]CC=O + [CH2]C1CC1	338
C-H	O=[C]CNCC1CC1 + hydrogen atom ([H])	369
C-H	O=CCN[CH]C1CC1 + hydrogen atom ([H])	382
C-C	[CH2]NCC=O + [CH]1CC1	383
N-H	O=CC[N]CC1CC1 + hydrogen atom ([H])	403
C-H	O=CCNC[C]1CC1 + hydrogen atom ([H])	450
C-H	O=CCNCC1[CH]C1 + hydrogen atom ([H])	458